**Vibrations of C=C[C@H](S/C=C\S(C)(=O)=O)S(C)(=O)=O, C7H12O4S3 (calculated, gas phase, harmonic)**

Harmonic vibrations (cm^-1): 16, 36, 50, 61, 90, 95, 137, 178, 194, 214, 219, 225, 244, 265, 309, 326, 349, 387, 401, 422, 474, 510, 513, 528, 588, 615, 676, 699, 710, 778, 810, 848, 864, 950, 959, 966, 974, 977, 980, 991, 1024, 1094, 1146, 1167, 1186, 1222, 1248, 1327, 1344, 1350, 1352, 1373, 1378, 1454, 1458, 1460, 1461, 1466, 1606, 1687, 3053, 3056, 3065, 3156, 3162, 3170, 3173, 3184, 3186, 3188, 3212, 3249
Zero-point energy: 504 kJ/mol
Entropy at 298.15 K (vibrations below 60 cm^-1 counted as 60): 545.3 J/(mol K)
Rotational constants (GHz): 1.054, 0.255, 0.229